Bonds broken and formed (calculated, isolated molecules, 298.15 K, bond dissociation enthalpies in kcal/mol, ±0.5 kcal/mol)

CCOC1CC1N + CCl (chloromethane) → CCOC + NC1CC1Cl
Broken: O-C in CCOC1CC1N 94.8, C-Cl in CCl (chloromethane) 83.6
Formed: O-C in CCOC 83.7, C-Cl in NC1CC1Cl 92.5
ΔH = 178.4 - 176.2 = 2.2 kcal/mol